Computed bond dissociation enthalpies (gas phase, 298.15 K, machine-learned potential, ±0.5 kcal/mol):

CCCC(Br)CCC(C)C:

bond	radicals formed	bond dissociation enthalpy (kcal/mol)
C-H	[CH2]C(C)CCC(Br)CCC + hydrogen atom, [H]	101.9
C-H	[CH2]CCC(Br)CCC(C)C + hydrogen atom, [H]	101.5
C-H	CCCC(Br)C[CH]C(C)C + hydrogen atom, [H]	99.4
C-H	C[CH]CC(Br)CCC(C)C + hydrogen atom, [H]	98.9
C-H	CCCC(Br)CC[C](C)C + hydrogen atom, [H]	96.5
C-H	CCC[C](Br)CCC(C)C + hydrogen atom, [H]	96.3
C-H	CC[CH]C(Br)CCC(C)C + hydrogen atom, [H]	96.1
C-H	CCCC(Br)[CH]CC(C)C + hydrogen atom, [H]	95.2
C-C	methyl radical, [CH3] + [CH2]CC(Br)CCC(C)C	89.9
C-C	CCC[CH]Br + [CH2]CC(C)C	89.0
C-C	[CH2]CC + CC(C)CC[CH]Br	89.0
C-C	C[CH]CCC(Br)CCC + methyl radical, [CH3]	88.0
C-C	[CH2]CC(Br)CCC + isopropyl radical, C[CH]C	87.5
C-C	[CH2]C(Br)CCC + [CH2]C(C)C	87.2
C-C	ethyl radical, [CH2]C + [CH2]C(Br)CCC(C)C	86.9
C-Br	CCC[CH]CCC(C)C + bromine atom, [Br]	71.9

N#CC=NN:

bond	radicals formed	bond dissociation enthalpy (kcal/mol)
C-C	[C]#N + [CH]=NN	123.0
C-H	N#C[C]=NN + hydrogen atom, [H]	103.3
N-H	N#CC=N[NH] + hydrogen atom, [H]	93.4
N-N	[N]=CC#N + amino radical, [NH2]	70.6

C=CCCCCC[N+](=O)[O-]:

bond	radicals formed	bond dissociation enthalpy (kcal/mol)
C-H	[CH]=CCCCCC[N+](=O)[O-] + hydrogen atom, [H]	111.4
C-H	C=[C]CCCCC[N+](=O)[O-] + hydrogen atom, [H]	107.7
C-C	vinyl radical, [CH]=C + [CH2]CCCC[N+](=O)[O-]	100.8
C-H	C=CC[CH]CCC[N+](=O)[O-] + hydrogen atom, [H]	99.5
C-H	C=CCCC[CH]C[N+](=O)[O-] + hydrogen atom, [H]	99.4
C-H	C=CCC[CH]CC[N+](=O)[O-] + hydrogen atom, [H]	99.1
C-H	C=CCCCC[CH][N+](=O)[O-] + hydrogen atom, [H]	96.6
C-C	[CH2]CCCC=C + [CH2][N+](=O)[O-]	91.1
C-C	[CH2]CCC=C + [CH2]C[N+](=O)[O-]	91.1
C-C	[CH2]CC=C + [CH2]CC[N+](=O)[O-]	89.9
C-H	C=C[CH]CCCC[N+](=O)[O-] + hydrogen atom, [H]	85.6
C-C	allyl radical, [CH2]C=C + [CH2]CCC[N+](=O)[O-]	74.8
C-N	[CH2]CCCCC=C + O=[N+][O-]	62.6

C=CN(C)COC(C)=O:

bond	radicals formed	bond dissociation enthalpy (kcal/mol)
C-H	[CH]=CN(C)COC(C)=O + hydrogen atom, [H]	112.6
C-H	C=[C]N(C)COC(C)=O + hydrogen atom, [H]	108.6
C-O	C=CN(C)C[O] + acetyl radical, C[C]=O	100.3
C-H	[CH2]C(=O)OCN(C)C=C + hydrogen atom, [H]	99.1
C-N	vinyl radical, [CH]=C + C[N]COC(C)=O	98.7
C-H	C=CN(C)[CH]OC(C)=O + hydrogen atom, [H]	96.3
C-H	[CH2]N(C=C)COC(C)=O + hydrogen atom, [H]	93.5
C-C	C=CN(C)CO[C]=O + methyl radical, [CH3]	93.2
C-O	[CH2]N(C)C=C + CC([O])=O	83.6
C-N	C=C[N]C + [CH2]OC(C)=O	74.0
C-N	C=C[N]COC(C)=O + methyl radical, [CH3]	73.6

O=C(C[SiH3])OC(=O)CCc1ccccc1:

bond	radicals formed	bond dissociation enthalpy (kcal/mol)
C-H	O=C(C[SiH3])OC(=O)CCc1cc[c]cc1 + hydrogen atom, [H]	113.0
C-H	O=C(C[SiH3])OC(=O)CCc1c[c]ccc1 + hydrogen atom, [H]	112.7
C-H	O=C(C[SiH3])OC(=O)CCc1[c]cccc1 + hydrogen atom, [H]	112.5
C-C	[CH2]CC(=O)OC(=O)C[SiH3] + phenyl radical, [c]1ccccc1	105.7
C-H	O=C([CH][SiH3])OC(=O)CCc1ccccc1 + hydrogen atom, [H]	98.2
C-H	O=C([CH]Cc1ccccc1)OC(=O)C[SiH3] + hydrogen atom, [H]	95.1
C-C	O=[C]OC(=O)C[SiH3] + [CH2]Cc1ccccc1	93.7
Si-H	O=C(C[SiH2])OC(=O)CCc1ccccc1 + hydrogen atom, [H]	92.6
C-O	O=[C]C[SiH3] + [O]C(=O)CCc1ccccc1	91.5
C-O	[O]C(=O)C[SiH3] + O=[C]CCc1ccccc1	91.4
C-C	O=[C]OC(=O)CCc1ccccc1 + [CH2][SiH3]	90.6
C-H	O=C(C[SiH3])OC(=O)C[CH]c1ccccc1 + hydrogen atom, [H]	89.3
C-Si	[CH2]C(=O)OC(=O)CCc1ccccc1 + [SiH3]	84.4
C-C	[CH2]C(=O)OC(=O)C[SiH3] + benzyl radical, [CH2]c1ccccc1	76.5

CCC(=O)c1cccc(C(N)=O)c1:

bond	radicals formed	bond dissociation enthalpy (kcal/mol)
C-H	CCC(=O)c1c[c]cc(C(N)=O)c1 + hydrogen atom, [H]	113.1
C-H	CCC(=O)c1[c]ccc(C(N)=O)c1 + hydrogen atom, [H]	112.0
C-H	CCC(=O)c1cc[c]c(C(N)=O)c1 + hydrogen atom, [H]	111.1
N-H	CCC(=O)c1cccc(C([NH])=O)c1 + hydrogen atom, [H]	110.8
C-H	CCC(=O)c1[c]c(C(N)=O)ccc1 + hydrogen atom, [H]	110.5
C-H	[CH2]CC(=O)c1cccc(C(N)=O)c1 + hydrogen atom, [H]	101.8
C-C	CCC(=O)c1c[c]ccc1 + N[C]=O	100.8
C-N	CCC(=O)c1cccc([C]=O)c1 + amino radical, [NH2]	98.6
C-C	CC[C]=O + NC(=O)c1c[c]ccc1	98.4
C-H	C[CH]C(=O)c1cccc(C(N)=O)c1 + hydrogen atom, [H]	91.4
C-C	methyl radical, [CH3] + [CH2]C(=O)c1cccc(C(N)=O)c1	84.8
C-C	ethyl radical, [CH2]C + NC(=O)c1cccc([C]=O)c1	84.7